**Conformers of O=C(Cc1csnn1)[C@@H]1O[C@@H]2SCCC[C@@]23CCC[C@H]13, calculated (isolated molecules, atoms numbered as in the SMILES, hydrogens last, machine-learned potential, ±0.4 kJ/mol)**

conformer: shape | energy above the lowest (kJ/mol)
- 1: O1-C2-C3-C4 -44°; C2-C3-C4-C5 60°; O1-C2-C9-O10 172°; O10 on C11 axial; C17 on C16 axial; C20 on C16 equatorial | 0.00
- 2: O1-C2-C3-C4 110°; C2-C3-C4-C5 89°; O1-C2-C9-O10 164°; O10 on C11 axial; C17 on C16 axial; C20 on C16 equatorial | 5.80